# Enthalpies of homolysis (calculated, isolated molecules, 298.15 K, ±0.4 kcal/mol)

## C[Si](C)(C)C(=O)C=O

bond: radicals formed, enthalpy of homolysis (kcal/mol)
- C-C: C[Si](C)(C)[C]=O + formyl radical ([CH]=O), 64.5
- C-Si: C[Si](C)C + O=[C]C=O, 77.3
- C-H: C[Si](C)(C)C(=O)[C]=O + hydrogen atom ([H]), 83.4
- C-Si: methyl radical ([CH3]) + C[Si](C)C(=O)C=O, 89.6
- C-H: [CH2][Si](C)(C)C(=O)C=O + hydrogen atom ([H]), 100.7

## CCC(Cl)C=O

- C-Cl: CC[CH]C=O + chlorine atom ([Cl]), 73.9
- C-C: ethyl radical ([CH2]C) + O=C[CH]Cl, 79.3
- C-C: CC[CH]Cl + formyl radical ([CH]=O), 79.5
- C-H: CC[C](Cl)C=O + hydrogen atom ([H]), 85.4
- C-H: CCC(Cl)[C]=O + hydrogen atom ([H]), 89.9
- C-C: methyl radical ([CH3]) + [CH2]C(Cl)C=O, 90.1
- C-H: C[CH]C(Cl)C=O + hydrogen atom ([H]), 98.1
- C-H: [CH2]CC(Cl)C=O + hydrogen atom ([H]), 101.9

## ClC1COC(Br)C1

- C-Br: ClC1C[CH]OC1 + bromine atom ([Br]), 68.3
- C-Cl: chlorine atom ([Cl]) + BrC1C[CH]CO1, 81.7
- C-H: ClC1[CH]OC(Br)C1 + hydrogen atom ([H]), 94.9
- C-H: Cl[C]1COC(Br)C1 + hydrogen atom ([H]), 96.5
- C-H: ClC1[CH]C(Br)OC1 + hydrogen atom ([H]), 96.6
- C-H: ClC1CO[C](Br)C1 + hydrogen atom ([H]), 97.0

## CCOC(=O)CO

- C-H: CCOC(=O)[CH]O + hydrogen atom ([H]), 84.8
- C-C: CCO[C]=O + [CH2]O, 90.8
- C-C: methyl radical ([CH3]) + [CH2]OC(=O)CO, 91.0
- C-O: [CH2]C(=O)OCC + hydroxyl radical ([OH]), 91.1
- C-O: ethyl radical ([CH2]C) + [O]C(=O)CO, 92.9
- C-H: C[CH]OC(=O)CO + hydrogen atom ([H]), 98.3
- C-O: CC[O] + O=[C]CO, 101.9
- C-H: [CH2]COC(=O)CO + hydrogen atom ([H]), 103.0
- O-H: CCOC(=O)C[O] + hydrogen atom ([H]), 109.8